# Bond dissociation enthalpies (calculated, gas phase, 298.15 K, machine-learned potential, ±0.02 eV)

## CC(=CC1CCC1)[N+](=O)[O-]

bond,radicals formed,bond dissociation enthalpy (eV)
C-N,C[C]=CC1CCC1 + O=[N+][O-],3.076
C-H,CC(=C[C]1CCC1)[N+](=O)[O-] + hydrogen atom ([H]),3.556
C-H,[CH2]C(=CC1CCC1)[N+](=O)[O-] + hydrogen atom ([H]),3.869
C-H,CC(=CC1C[CH]C1)[N+](=O)[O-] + hydrogen atom ([H]),4.355
C-H,CC(=CC1[CH]CC1)[N+](=O)[O-] + hydrogen atom ([H]),4.376
C-C,[CH]=C(C)[N+](=O)[O-] + [CH]1CCC1,4.548
C-H,CC(=[C]C1CCC1)[N+](=O)[O-] + hydrogen atom ([H]),4.701
C-C,methyl radical ([CH3]) + O=[N+]([O-])[C]=CC1CCC1,4.706

## COC(=O)c1ccc(Cl)s1

bond,radicals formed,bond dissociation enthalpy (eV)
C-O,methyl radical ([CH3]) + [O]C(=O)c1ccc(Cl)s1,3.869
C-Cl,COC(=O)c1cc[c]s1 + chlorine atom ([Cl]),4.228
C-O,methoxy radical (C[O]) + O=[C]c1ccc(Cl)s1,4.310
C-H,[CH2]OC(=O)c1ccc(Cl)s1 + hydrogen atom ([H]),4.311
C-C,CO[C]=O + Clc1cc[c]s1,4.885
C-H,COC(=O)c1[c]cc(Cl)s1 + hydrogen atom ([H]),5.065
C-H,COC(=O)c1c[c]c(Cl)s1 + hydrogen atom ([H]),5.095

## COC(=O)c1nc(N)cc(C#N)n1

bond,radicals formed,bond dissociation enthalpy (eV)
C-O,methyl radical ([CH3]) + N#Cc1cc(N)nc(C([O])=O)n1,3.775
C-C,CO[C]=O + N#Cc1cc(N)n[c]n1,4.237
C-O,methoxy radical (C[O]) + N#Cc1cc(N)nc([C]=O)n1,4.292
C-H,[CH2]OC(=O)c1nc(N)cc(C#N)n1 + hydrogen atom ([H]),4.304
N-H,COC(=O)c1nc([NH])cc(C#N)n1 + hydrogen atom ([H]),4.485
C-N,COC(=O)c1n[c]cc(C#N)n1 + amino radical ([NH2]),4.777
C-H,COC(=O)c1nc(N)[c]c(C#N)n1 + hydrogen atom ([H]),5.014
C-C,COC(=O)c1n[c]cc(N)n1 + [C]#N,5.410

## CC(C)CN=CCCN

bond,radicals formed,bond dissociation enthalpy (eV)
C-C,[CH2]C=NCC(C)C + [CH2]N,3.138
C-N,[CH2]C(C)C + [N]=CCCN,3.306
C-C,isopropyl radical (C[CH]C) + [CH2]N=CCCN,3.358
C-N,[CH2]CC=NCC(C)C + amino radical ([NH2]),3.780
C-H,CC(C)[CH]N=CCCN + hydrogen atom ([H]),3.796
C-C,methyl radical ([CH3]) + C[CH]CN=CCCN,3.872
C-H,CC(C)CN=C[CH]CN + hydrogen atom ([H]),3.899
C-C,[CH]=NCC(C)C + [CH2]CN,3.968
C-H,CC(C)CN=CC[CH]N + hydrogen atom ([H]),4.003
C-H,CC(C)CN=[C]CCN + hydrogen atom ([H]),4.198
C-H,C[C](C)CN=CCCN + hydrogen atom ([H]),4.240
N-H,CC(C)CN=CCC[NH] + hydrogen atom ([H]),4.375
C-H,[CH2]C(C)CN=CCCN + hydrogen atom ([H]),4.427

## CN(C)c1cc2cccc(F)c2[nH]1

bond,radicals formed,bond dissociation enthalpy (eV)
C-N,methyl radical ([CH3]) + C[N]c1cc2cccc(F)c2[nH]1,2.724
N-H,CN(C)C1=Cc2cccc(F)c2[N]1 + hydrogen atom ([H]),3.592
C-H,[CH2]N(C)c1cc2cccc(F)c2[nH]1 + hydrogen atom ([H]),3.950
C-N,C[N]C + Fc1cccc2c[c][nH]c12,4.468
C-H,CN(C)c1cc2c[c]cc(F)c2[nH]1 + hydrogen atom ([H]),4.905
C-H,CN(C)c1cc2[c]ccc(F)c2[nH]1 + hydrogen atom ([H]),4.938
C-H,CN(C)c1cc2cc[c]c(F)c2[nH]1 + hydrogen atom ([H]),5.003
C-H,CN(C)c1[c]c2cccc(F)c2[nH]1 + hydrogen atom ([H]),5.211
C-F,CN(C)c1cc2ccc[c]c2[nH]1 + fluorine atom ([F]),5.471

## NCCC=C[N+](=O)[O-]

bond,radicals formed,bond dissociation enthalpy (eV)
C-C,[CH2]N + [CH2]C=C[N+](=O)[O-],2.926
C-N,[CH]=CCCN + O=[N+][O-],3.141
C-H,NC[CH]C=C[N+](=O)[O-] + hydrogen atom ([H]),3.705
C-N,amino radical ([NH2]) + [CH2]CC=C[N+](=O)[O-],3.755
C-H,N[CH]CC=C[N+](=O)[O-] + hydrogen atom ([H]),3.983
N-H,[NH]CCC=C[N+](=O)[O-] + hydrogen atom ([H]),4.346
C-C,[CH2]CN + [CH]=C[N+](=O)[O-],4.577
C-H,NCC[C]=C[N+](=O)[O-] + hydrogen atom ([H]),4.734
C-H,NCCC=[C][N+](=O)[O-] + hydrogen atom ([H]),5.079

## NC(=O)N1CCC2CCCC21C(=O)O

bond,radicals formed,bond dissociation enthalpy (eV)
C-C,NC(=O)N1CCC2CCC[C]21 + O=[C]O,3.853
C-N,N[C]=O + O=C(O)C12CCCC1CC[N]2,3.947
C-H,NC(=O)N1[CH]CC2CCCC21C(=O)O + hydrogen atom ([H]),3.984
C-H,NC(=O)N1CCC2[CH]CCC21C(=O)O + hydrogen atom ([H]),4.182
C-H,NC(=O)N1CCC2C[CH]CC21C(=O)O + hydrogen atom ([H]),4.224
C-H,NC(=O)N1CCC2CC[CH]C21C(=O)O + hydrogen atom ([H]),4.225
C-H,NC(=O)N1C[CH]C2CCCC21C(=O)O + hydrogen atom ([H]),4.313
C-N,amino radical ([NH2]) + O=[C]N1CCC2CCCC21C(=O)O,4.314
C-H,NC(=O)N1CC[C]2CCCC21C(=O)O + hydrogen atom ([H]),4.351
N-H,[NH]C(=O)N1CCC2CCCC21C(=O)O + hydrogen atom ([H]),4.758
C-O,NC(=O)N1CCC2CCCC21[C]=O + hydroxyl radical ([OH]),4.816
O-H,NC(=O)N1CCC2CCCC21C([O])=O + hydrogen atom ([H]),4.833

## CSCc1ncsn1

bond,radicals formed,bond dissociation enthalpy (eV)
C-S,C[S] + [CH2]c1ncsn1,2.741
C-S,methyl radical ([CH3]) + [S]Cc1ncsn1,3.252
C-H,CS[CH]c1ncsn1 + hydrogen atom ([H]),3.657
C-H,[CH2]SCc1ncsn1 + hydrogen atom ([H]),4.083
C-C,[CH2]SC + [c]1ncsn1,4.295
C-H,CSCc1n[c]sn1 + hydrogen atom ([H]),4.881